# Calculated enthalpies of homolysis (gas phase, 298.15 K, some bonds left out, machine-learned potential, ±2 kJ/mol)

## CC(=O)NCCC=O

bond,radicals formed,enthalpy of homolysis (kJ/mol)
C-C,[CH2]NC(C)=O + [CH2]C=O,329
C-C,[CH2]CNC(C)=O + [CH]=O,361
C-C,[CH3] + O=[C]NCCC=O,372
C-H,CC(=O)NCC[C]=O + [H],376
C-H,CC(=O)NC[CH]C=O + [H],391
C-H,CC(=O)N[CH]CC=O + [H],393
C-N,CC([NH])=O + [CH2]CC=O,408
C-N,C[C]=O + [NH]CCC=O,411
C-H,[CH2]C(=O)NCCC=O + [H],412

## CC(=O)OC(C=O)CC1CCC1

bond,radicals formed,enthalpy of homolysis (kJ/mol)
C-O,CC([O])=O + O=C[CH]CC1CCC1,328
C-C,CC(=O)O[CH]C=O + [CH2]C1CCC1,332
C-C,CC(=O)O[CH]CC1CCC1 + [CH]=O,338
C-H,CC(=O)O[C](C=O)CC1CCC1 + [H],371
C-H,CC(=O)OC([C]=O)CC1CCC1 + [H],375
C-C,[CH2]C(C=O)OC(C)=O + [CH]1CCC1,383
C-C,[CH3] + O=[C]OC(C=O)CC1CCC1,401
C-H,CC(=O)OC(C=O)C[C]1CCC1 + [H],411
C-H,[CH2]C(=O)OC(C=O)CC1CCC1 + [H],412
C-H,CC(=O)OC([CH]C1CCC1)C=O + [H],413
C-O,C[C]=O + [O]C(C=O)CC1CCC1,418
C-H,CC(=O)OC(C=O)CC1[CH]CC1 + [H],419
C-H,CC(=O)OC(C=O)CC1C[CH]C1 + [H],420

## CC(=O)OC(C=O)CN

bond,radicals formed,enthalpy of homolysis (kJ/mol)
C-C,CC(=O)O[CH]C=O + [CH2]N,307
C-O,CC([O])=O + NC[CH]C=O,334
C-C,CC(=O)O[CH]CN + [CH]=O,344
C-N,[CH2]C(C=O)OC(C)=O + [NH2],364
C-H,CC(=O)O[C](C=O)CN + [H],373
C-H,CC(=O)OC([C]=O)CN + [H],376
C-H,CC(=O)OC([CH]N)C=O + [H],380
C-C,[CH3] + NCC(C=O)O[C]=O,399
C-H,[CH2]C(=O)OC(C=O)CN + [H],412
C-O,C[C]=O + NCC([O])C=O,415
N-H,CC(=O)OC(C=O)C[NH] + [H],424